Bonds broken and formed, computed (gas phase, 298.15 K, bond dissociation enthalpies in kJ/mol, from a machine-learned potential, ±2 kJ/mol):

Nc1cnc(CO)nn1 + Br (hydrogen bromide) -> OCBr + Nc1cncnn1
Broken: C-C in Nc1cnc(CO)nn1 426.7, Br-H in Br (hydrogen bromide) 364.7
Formed: C-Br in OCBr 287.5, C-H in Nc1cncnn1 466.8
ΔH = 791.4 - 754.3 = 37.1 kJ/mol

Nc1cnnn1CCO + ClCl (chlorine) -> Nc1cnnn1CC(O)Cl + Cl (hydrogen chloride)
Broken: C-H in Nc1cnnn1CCO 399.7, Cl-Cl in ClCl (chlorine) 242.0
Formed: C-Cl in Nc1cnnn1CC(O)Cl 354.6, H-Cl in Cl (hydrogen chloride) 431.1
ΔH = 641.7 - 785.7 = -144.0 kJ/mol